Calculated proton affinities (isolated molecules, 298.15 K, ±0.5 kcal/mol)

NCCC(=O)S

{"ion_formed": "[NH3+]CCC(=O)S", "atom": "N", "proton_affinity_kcal_per_mol": 222.0}

NCCC(=O)c1ccccc1

{"ion_formed": "[NH3+]CCC(=O)c1ccccc1", "atom": "N", "proton_affinity_kcal_per_mol": 228.2}

NCCC=O

{"ion_formed": "[NH3+]CCC=O", "atom": "N", "proton_affinity_kcal_per_mol": 220.7}

Nc1ccc(C(=O)CC=O)cc1

{"ion_formed": "Nc1ccc(C(=[OH+])CC=O)cc1", "atom": "O", "proton_affinity_kcal_per_mol": 222.5}
{"ion_formed": "[NH3+]c1ccc(C(=O)CC=O)cc1", "atom": "N", "proton_affinity_kcal_per_mol": 203.8}